**Conformers (computed, gas phase, atoms numbered as in the SMILES, hydrogens last, from a machine-learned potential, ±0.4 kJ/mol)**

C1=C(C2CCC2)CCC1:

conformer  shape              relative energy (kJ/mol)
1          C1-C2-C3-C4 10°    0.00
2          C1-C2-C3-C4 101°   4.05
3          C1-C2-C3-C4 -136°  5.01

Br[C@@H]1CCCCO1:

conformer  shape                    relative energy (kJ/mol)
1          Br1 on C2 axial          0.00
2          Br1 on C2 equatorial     16.03
3          differs in other angles  18.85

16
Br[C@@H]1CCCCO1 conformer 1, 0.00 kJ/mol
Br -0.307 0.062 -2.733
C 0.821 0.556 -1.144
C 1.116 -0.699 -0.346
C -0.108 -1.171 0.427
C -0.677 -0.004 1.225
C -0.945 1.167 0.301
O 0.230 1.558 -0.416
H 1.703 0.977 -1.611
H 1.502 -1.469 -1.010
H 1.909 -0.429 0.358
H -0.860 -1.539 -0.274
H 0.160 -1.999 1.082
H -1.606 -0.284 1.724
H 0.033 0.303 1.996
H -1.723 0.914 -0.424
H -1.248 2.057 0.845

16
Br[C@@H]1CCCCO1 conformer 2, 16.03 kJ/mol
Br -1.458 2.465 -1.660
C -0.296 1.241 -0.700
C -0.398 -0.156 -1.272
C 0.476 -1.095 -0.442
C 0.125 -0.964 1.035
C 0.187 0.494 1.447
O -0.681 1.293 0.642
H 0.710 1.651 -0.824
H -1.443 -0.466 -1.226
H -0.092 -0.145 -2.318
H 0.352 -2.122 -0.785
H 1.528 -0.834 -0.589
H -0.885 -1.336 1.213
H 0.810 -1.546 1.653
H 1.212 0.873 1.355
H -0.148 0.647 2.470

16
Br[C@@H]1CCCCO1 conformer 3, 18.85 kJ/mol
Br -2.546 -0.085 -1.779
C -1.342 0.594 -0.329
C 0.035 0.856 -0.922
C 1.062 0.747 0.201
C 1.057 -0.685 0.750
C -0.339 -1.291 0.601
O -1.330 -0.273 0.738
H -1.847 1.496 -0.005
H 0.257 0.124 -1.699
H 0.032 1.836 -1.394
H 0.802 1.449 0.994
H 2.051 1.022 -0.159
H 1.360 -0.688 1.796
H 1.768 -1.306 0.203
H -0.465 -1.775 -0.371
H -0.556 -2.021 1.375

O=S(=O)(NC1CCCC1)c1ccccc1:

conformer  shape                                                   relative energy (kJ/mol)
1          O1-S2-N4-C5 -20°; S2-N4-C5-C6 178°; O1-S2-C10-C11 177°  0.00
2          O1-S2-N4-C5 19°; S2-N4-C5-C6 179°; O1-S2-C10-C11 -177°  0.02
3          O1-S2-N4-C5 173°; S2-N4-C5-C6 146°; O1-S2-C10-C11 -32°  0.17
4          O1-S2-N4-C5 -57°; S2-N4-C5-C6 76°; O1-S2-C10-C11 19°    1.69
5          O1-S2-N4-C5 160°; S2-N4-C5-C6 -84°; O1-S2-C10-C11 39°   3.76

CC(=O)O[C@@H](CC#N)N=O:

conformer  shape                                                                    relative energy (kJ/mol)
1          C1-C2-O4-C5 176°; C2-O4-C5-C6 161°; O4-C5-C6-C7 -66°; O4-C5-N9-O10 9°    0.00
2          C1-C2-O4-C5 179°; C2-O4-C5-C6 170°; O4-C5-C6-C7 -63°; O4-C5-N9-O10 171°  5.54
3          C1-C2-O4-C5 -178°; C2-O4-C5-C6 -61°; O4-C5-C6-C7 -54°; O4-C5-N9-O10 6°   9.17
4          C1-C2-O4-C5 -172°; C2-O4-C5-C6 -62°; O4-C5-C6-C7 -157°; O4-C5-N9-O10 6°  13.09
5          C1-C2-O4-C5 177°; C2-O4-C5-C6 89°; O4-C5-C6-C7 -177°; O4-C5-N9-O10 11°   14.50

16
CC(=O)O[C@@H](CC#N)N=O conformer 1, 0.00 kJ/mol
C -0.694 1.613 -1.973
C -0.941 0.977 -0.645
O -1.924 1.075 0.033
O 0.138 0.221 -0.271
C 0.051 -0.354 0.996
C 1.050 -1.494 1.087
C 0.695 -2.583 0.181
N 0.399 -3.439 -0.536
N 0.403 0.608 2.103
O 0.538 1.739 1.727
H 0.134 2.313 -1.881
H -0.412 0.854 -2.698
H -1.588 2.135 -2.294
H -0.966 -0.673 1.226
H 2.044 -1.126 0.833
H 1.073 -1.866 2.110

16
CC(=O)O[C@@H](CC#N)N=O conformer 2, 5.54 kJ/mol
C -0.998 2.514 -0.473
C -1.011 1.193 0.223
O -1.833 0.794 0.999
O 0.078 0.447 -0.130
C 0.145 -0.806 0.496
C 1.245 -1.609 -0.175
C 0.935 -1.858 -1.579
N 0.673 -2.056 -2.687
N 0.544 -0.588 1.933
O 0.452 -1.601 2.574
H -1.942 3.019 -0.300
H -0.181 3.114 -0.077
H -0.825 2.374 -1.537
H -0.817 -1.315 0.488
H 1.349 -2.558 0.348
H 2.187 -1.065 -0.104

16
CC(=O)O[C@@H](CC#N)N=O conformer 3, 9.17 kJ/mol
C -1.545 -1.071 -1.722
C -0.526 -0.872 -0.648
O -0.216 -1.661 0.201
O 0.021 0.374 -0.743
C 1.037 0.709 0.159
C 0.662 0.677 1.640
C -0.520 1.497 1.892
N -1.460 2.144 2.071
N 2.300 -0.097 0.001
O 2.295 -0.823 -0.952
H -1.964 -2.067 -1.638
H -2.327 -0.322 -1.621
H -1.076 -0.937 -2.694
H 1.345 1.719 -0.116
H 1.502 1.073 2.209
H 0.472 -0.342 1.961

16
CC(=O)O[C@@H](CC#N)N=O conformer 4, 13.09 kJ/mol
C -2.565 0.834 -0.570
C -1.312 0.045 -0.370
O -1.195 -1.146 -0.457
O -0.276 0.873 -0.054
C 1.007 0.311 -0.006
C 1.199 -0.794 1.037
C 2.611 -0.926 1.391
N 3.729 -0.999 1.673
N 1.493 -0.210 -1.334
O 0.755 0.033 -2.247
H -2.752 1.462 0.298
H -2.435 1.486 -1.432
H -3.394 0.157 -0.737
H 1.680 1.141 0.209
H 0.817 -1.741 0.668
H 0.638 -0.526 1.930

C=C(/C=C/Oc1ccccc1)B(O)O:

conformer  shape                                                                                             relative energy (kJ/mol)
1          C1-C2-C3-C4 179°; C3-C4-O5-C6 -154°; C4-O5-C6-C7 -155°; C1-C2-B12-O13 -30°; C2-B12-O13-H24 -6°    0.00
2          C1-C2-C3-C4 167°; C3-C4-O5-C6 -160°; C4-O5-C6-C7 27°; C1-C2-B12-O13 136°; C2-B12-O13-H24 -3°      9.81
3          C1-C2-C3-C4 -177°; C3-C4-O5-C6 152°; C4-O5-C6-C7 -25°; C1-C2-B12-O13 -172°; C2-B12-O13-H24 -180°  12.51
4          C1-C2-C3-C4 -180°; C3-C4-O5-C6 2°; C4-O5-C6-C7 84°; C1-C2-B12-O13 -178°; C2-B12-O13-H24 180°      17.09

FC(F)(F)c1cc2ccc(S)cc2o1:

conformer  shape                                  relative energy (kJ/mol)
1          F1-C2-C5-C6 1°; C9-C10-S11-H18 -180°   0.00
2          F1-C2-C5-C6 118°; C9-C10-S11-H18 -10°  0.42

19
FC(F)(F)c1cc2ccc(S)cc2o1 conformer 1, 0.00 kJ/mol
F 0.391 2.595 -3.312
C -0.618 1.881 -2.813
F -1.059 1.064 -3.772
F -1.615 2.721 -2.526
C -0.162 1.133 -1.611
C 1.033 1.099 -0.986
C 0.853 0.205 0.127
C 1.655 -0.276 1.166
C 1.097 -1.151 2.079
C -0.248 -1.561 1.977
S -0.823 -2.681 3.210
C -1.063 -1.097 0.952
C -0.475 -0.220 0.055
O -1.105 0.347 -1.013
H 1.916 1.639 -1.279
H 2.688 0.027 1.260
H 1.699 -1.535 2.891
H -2.070 -2.795 2.745
H -2.096 -1.395 0.851

19
FC(F)(F)c1cc2ccc(S)cc2o1 conformer 2, 0.42 kJ/mol
F 2.932 -2.869 0.606
C 2.669 -2.216 -0.528
F 2.289 -3.127 -1.426
F 3.803 -1.662 -0.956
C 1.635 -1.163 -0.339
C 1.694 0.175 -0.502
C 0.376 0.654 -0.180
C -0.255 1.900 -0.141
C -1.588 1.956 0.223
C -2.305 0.791 0.558
S -4.009 0.843 1.007
C -1.696 -0.459 0.530
C -0.364 -0.482 0.154
O 0.406 -1.603 0.060
H 2.557 0.737 -0.810
H 0.280 2.805 -0.392
H -2.093 2.911 0.248
H -4.102 2.173 1.097
H -2.227 -1.363 0.791